Dissociation curves, calculated (isolated molecules, molecules kept rigid in the shapes that they have in contact, zero with the same shapes far apart, ±0.1 kcal/mol):

C=C(O)CSC and S, C···S:

distance (Å): energy (kcal/mol)
- 3.06: -1.4
- 3.26: -3.2
- 3.46: -3.6
- 3.66: -3.4
- 3.86: -3.0
- 4.16: -2.2
- 4.46: -1.7
- 4.96: -1.0
- 5.46: -0.6
- 6.46: -0.3
- 7.46: -0.1
- 9.46: 0.0

C#CCC(=C)C and F, C···H:

- 1.76: -2.5
- 1.96: -5.4
- 2.16: -6.1
- 2.36: -5.7
- 2.56: -4.9
- 2.86: -3.7
- 3.16: -2.7
- 3.66: -1.5
- 4.16: -0.9
- 5.16: -0.3
- 6.16: -0.1
- 8.16: 0.0

C[S@@](=O)/C=C/O and O, O···H:

- 1.44: -4.4
- 1.64: -9.7
- 1.84: -10.8
- 2.04: -10.2
- 2.24: -8.9
- 2.54: -7.0
- 2.84: -5.3
- 3.34: -3.3
- 3.84: -2.1
- 4.84: -1.0
- 5.84: -0.5
- 7.84: -0.2

ClC1CC1 and C=O, Cl···C:

- 3.06: -1.5
- 3.26: -2.8
- 3.46: -3.2
- 3.66: -3.0
- 3.86: -2.6
- 4.16: -2.0
- 4.46: -1.6
- 4.96: -1.0
- 5.46: -0.6
- 6.46: -0.3
- 7.46: -0.2
- 9.46: -0.1

C#C/C=N/N and C1CCOC1, H···O:

- 1.54: -2.4
- 1.74: -7.0
- 1.94: -8.0
- 2.14: -7.4
- 2.34: -6.4
- 2.64: -4.8
- 2.94: -3.5
- 3.44: -2.1
- 3.94: -1.3
- 4.94: -0.5
- 5.94: -0.3
- 7.94: -0.1

C#C and c1ccncc1, H···N:

- 1.81: -1.7
- 2.01: -3.7
- 2.21: -4.2
- 2.41: -3.9
- 2.61: -3.4
- 2.91: -2.6
- 3.21: -1.9
- 3.71: -1.2
- 4.21: -0.7
- 5.21: -0.3
- 6.21: -0.2
- 8.21: -0.1